Conformers, computed (gas phase, atoms numbered as in the SMILES, hydrogens last, machine-learned potential, ±0.004 eV)

**O=C(Nc1cccnc1)Nc1nnnc2cnc(C(F)F)cc12**

conformer: shape | energy above the lowest (eV)
1: O1-C2-N3-C4 -1°; C2-N3-C4-C5 3°; O1-C2-N10-C11 179°; C2-N10-C11-N12 1°; N17-C18-C19-F20 82°; hydrogen bond N3-H···N12 1.87 Å | 0.000
2: O1-C2-N3-C4 0°; C2-N3-C4-C5 0°; O1-C2-N10-C11 -180°; C2-N10-C11-N12 0°; N17-C18-C19-F20 -122°; hydrogen bond N3-H···N12 1.87 Å | 0.013
3: O1-C2-N3-C4 0°; C2-N3-C4-C5 179°; O1-C2-N10-C11 -180°; C2-N10-C11-N12 0°; N17-C18-C19-F20 155°; hydrogen bond N3-H···N12 1.87 Å | 0.042
4: O1-C2-N3-C4 3°; C2-N3-C4-C5 10°; O1-C2-N10-C11 -5°; C2-N10-C11-N12 -133°; N17-C18-C19-F20 -79° | 0.274
5: O1-C2-N3-C4 5°; C2-N3-C4-C5 -2°; O1-C2-N10-C11 -6°; C2-N10-C11-N12 -133°; N17-C18-C19-F20 -75° | 0.275

**O=C(Nc1cccnc1)c1cc(C(F)(F)F)cnn1**

1: O1-C2-N3-C4 0°; C2-N3-C4-C5 1°; O1-C2-C10-C11 1°; C11-C12-C13-F14 5°; hydrogen bond N3-H···N19 2.13 Å | 0.000
2: O1-C2-N3-C4 0°; C2-N3-C4-C5 0°; O1-C2-C10-C11 0°; C11-C12-C13-F14 29°; hydrogen bond N3-H···N19 2.13 Å | 0.004
3: O1-C2-N3-C4 0°; C2-N3-C4-C5 180°; O1-C2-C10-C11 0°; C11-C12-C13-F14 131°; hydrogen bond N3-H···N19 2.12 Å | 0.046
4: O1-C2-N3-C4 0°; C2-N3-C4-C5 -180°; O1-C2-C10-C11 0°; C11-C12-C13-F14 148°; hydrogen bond N3-H···N19 2.13 Å | 0.050

**O=C(Nc1cccnc1)c1ccc2nccnc2c1**

1: O1-C2-N3-C4 -1°; C2-N3-C4-C5 -11°; O1-C2-C10-C11 -26° | 0.000
2: O1-C2-N3-C4 0°; C2-N3-C4-C5 13°; O1-C2-C10-C11 -152° | 0.042
3: O1-C2-N3-C4 1°; C2-N3-C4-C5 -170°; O1-C2-C10-C11 25° | 0.057
4: O1-C2-N3-C4 0°; C2-N3-C4-C5 167°; O1-C2-C10-C11 152° | 0.103
5: O1-C2-N3-C4 159°; C2-N3-C4-C5 -35°; O1-C2-C10-C11 -36° | 0.174